Reaction energies (calculated, isolated molecules, 298.15 K, machine-learned potential, ±0.03 eV)

reaction: type; heat of reaction (eV)
CC(=O)NC1CC(C=O)CCC1=O + NO -> CC(=O)NC1CC(C=O)CCC1=NO + O: oxime formation; -0.425
CC(=O)NC1CC(C=O)CCC1=O + [H][H] -> CC(=O)NC1CC(C=O)CCC1O: hydrogenation of the C=O bond; -0.624
CC(=O)NC1CC(C=O)CCC1=O + OO -> CC(=O)NC1CC(C(=O)O)CCC1=O + O: oxidation of the C(=O)-H group with hydrogen peroxide; -3.812
CC(=O)NC1CC(C=O)CCC1=O + [H][H] -> CC(=O)NC1CC(CO)CCC1=O: hydrogenation of the C=O bond; -0.751
CC(=O)NC1CC(Cl)CCC1=O + C#N -> CC(=O)NC1CC(Cl)CCC1(O)C#N: addition of hydrogen cyanide to the carbonyl group; -0.604
CC(=O)NC1CC(Cl)CCC1=O -> CC(=O)NC1CC=CCC1=O + Cl: loss of hydrogen chloride; 0.644
CC(=O)NC1CC(Cl)CCC1=O + O -> CC(=O)NC1CC(O)CCC1=O + Cl: exchange of chlorine for hydroxyl; 0.172
CC(=O)NC1CC(Cl)CCC1=O + O -> CC(=O)O + NC1CC(Cl)CCC1=O: hydrolysis of the C(=O)-N bond; 0.279
CC(=O)NC1CC(F)CCC1=O + C -> CC + O=CNC1CC(F)CCC1=O: exchange of groups with methane; 0.389
CC(=O)NC1CC(F)CCC1=O + ClCl -> CC(=O)NC1CC(F)(Cl)CCC1=O + Cl: chlorination of a saturated carbon; -1.374
CC(=O)NC1CC(F)CCC1=O + CO -> COC1(O)CCC(F)CC1NC(C)=O: addition of methanol to the carbonyl group; -0.558
CC(=O)NC1CC(F)CCC1=O + [H][H] -> CC(=O)NC1CC(F)CCC1O: hydrogenation of the C=O bond; -0.644
CC(=O)NC1CC(OC(C)=O)CCC1=O + CO -> COC1(O)CCC(OC(C)=O)CC1NC(C)=O: addition of methanol to the carbonyl group; -0.437
CC(=O)NC1CC(OC(C)=O)CCC1=O + O -> CC(=O)NC1CC(OC(C)=O)CCC1(O)O: hydration of the carbonyl group; -0.361
CC(=O)NC1CC(OC(C)=O)CCC1=O + CN -> CN=C1CCC(OC(C)=O)CC1NC(C)=O + O: imine formation with methylamine; -0.052
CC(=O)NC1CC(OC(C)=O)CCC1=O + ClCl -> CC(=O)NC1CC(OC(=O)CCl)CCC1=O + Cl: chlorination of a saturated carbon; -1.005
CC(=O)NC1CC(c2ccccc2)CCC1=O + NO -> CC(=O)NC1CC(c2ccccc2)CCC1=NO + O: oxime formation; -0.431
CC(=O)NC1CC(c2ccccc2)CCC1=O + O -> CC(=O)O + NC1CC(c2ccccc2)CCC1=O: hydrolysis of the C(=O)-N bond; 0.312
CC(=O)NC1CC(c2ccccc2)CCC1=O + ClCl -> CC(=O)NC1CC(c2ccc(Cl)cc2)CCC1=O + Cl: chlorination of the aromatic ring; -1.271
CC(=O)NC1CC(c2ccccc2)CCC1=O + ClCl -> CC(=O)NC1CC(c2ccccc2)CC(Cl)C1=O + Cl: chlorination of a saturated carbon; -1.204
CC(=O)NC1CCC(=O)C(C(=O)O)C1 + CN -> CN=C1CCC(NC(C)=O)CC1C(=O)O + O: imine formation with methylamine; -0.172
CC(=O)NC1CCC(=O)C(C(=O)O)C1 + C#N -> CC(=O)NC1CCC(O)(C#N)C(C(=O)O)C1: addition of hydrogen cyanide to the carbonyl group; -0.648
CC(=O)NC1CCC(=O)C(C(=O)O)C1 + NO -> CC(=O)NC1CCC(=NO)C(C(=O)O)C1 + O: oxime formation; -0.479
CC(=O)NC1CCC(=O)C(C(=O)O)C1 + O -> CC(=O)NC1CCC(O)(O)C(C(=O)O)C1: hydration of the carbonyl group; -0.419